## Bond dissociation enthalpies, calculated (isolated molecules, 298.15 K, some bonds left out, ±0.02 eV)

### COC(=O)C(O)N(C)C

bond  radicals formed                             bond dissociation enthalpy (eV)
O-H   COC(=O)C([O])N(C)C + [H] (hydrogen atom)    4.792
C-O   C[O] (methoxy radical) + CN(C)C(O)[C]=O     4.386
C-H   [CH2]OC(=O)C(O)N(C)C + [H] (hydrogen atom)  4.329
C-H   [CH2]N(C)C(O)C(=O)OC + [H] (hydrogen atom)  4.068
C-C   CO[C]=O + CN(C)[CH]O                        3.790
C-H   COC(=O)[C](O)N(C)C + [H] (hydrogen atom)    3.552
C-N   C[N]C(O)C(=O)OC + [CH3] (methyl radical)    3.542
C-O   COC(=O)[CH]N(C)C + [OH] (hydroxyl radical)  3.530
C-N   COC(=O)[CH]O + C[N]C                        2.955

### C=CCNC(=O)CO

bond  radicals formed                            bond dissociation enthalpy (eV)
C-H   [CH]=CCNC(=O)CO + [H] (hydrogen atom)      4.821
C-H   C=[C]CNC(=O)CO + [H] (hydrogen atom)       4.750
N-H   C=CC[N]C(=O)CO + [H] (hydrogen atom)       4.702
O-H   C=CCNC(=O)C[O] + [H] (hydrogen atom)       4.573
C-N   C=CC[NH] + O=[C]CO                         4.302
C-C   [CH]=C (vinyl radical) + [CH2]NC(=O)CO     4.079
C-O   [CH2]C(=O)NCC=C + [OH] (hydroxyl radical)  3.994
C-C   C=CCN[C]=O + [CH2]O                        3.725
C-H   C=CCNC(=O)[CH]O + [H] (hydrogen atom)      3.686
C-N   [CH2]C=C (allyl radical) + [NH]C(=O)CO     3.552
C-H   C=C[CH]NC(=O)CO + [H] (hydrogen atom)      3.463